**Computed isomers (gas phase, 298.15 K)**

C10H10O2S (±0.01 eV)

isomer,ΔH relative to the lowest isomer listed (eV)
C=C[C@H]1C(=O)OC[C@H]1c1cccs1,0.057
C=C[C@H]1C(=O)OC[C@@H]1c1cccs1,0.000

C5H9FO3 (±0.008 eV)

isomer,ΔH relative to the lowest isomer listed (eV)
O[C@H]([C@H]1CO1)[C@H](O)CF,0.007
O[C@H]([C@@H](O)CF)[C@H]1CO1,0.004
O[C@@H]([C@H]1CO1)[C@H](O)CF,0.001
O[C@H]([C@H](O)CF)[C@@H]1CO1,0.000

C12H14O3 (±0.011 eV)

isomer,ΔH relative to the lowest isomer listed (eV)
CO[C@H]1C[C@@H](Cc2ccccc2)C(=O)O1,0.031
CO[C@H]1C[C@H](Cc2ccccc2)C(=O)O1,0.000

C15H23N3 (±0.012 eV)

isomer,ΔH relative to the lowest isomer listed (eV)
c1cnnc(CN[C@]23CCCCCC[C@@H]2CC3)c1,0.041
c1cnnc(CN[C@]23CCCCCC[C@H]2CC3)c1,0.000

C10H9F3O2 (±0.03 eV)

isomer,ΔH relative to the lowest isomer listed (eV)
O=CCOCc1ccc(C(F)(F)F)cc1,0.129
O=C[C@H](COc1ccccc1)C(F)(F)F,0.000

C10H17N (±0.009 eV)

isomer,ΔH relative to the lowest isomer listed (eV)
C1CC[C@]23C[C@@H]2CNC[C@@H]3C1,1.631
C1CC[C@]23C[C@H]2CNC[C@@H]3C1,0.124
C1CC[C@]23C[C@H]2CNC[C@H]3C1,0.000